## Bond lengths and angles, computed (isolated molecules, atoms numbered as in the SMILES, hydrogens last)

### CC(=O)/C=C(\O)CC(C)C

bond	length (Å)
C1-C2	1.503
C2=O3	1.239
C2-C4	1.444
C4=C5	1.362
C5-O6	1.326
C5-C7	1.491
C7-C8	1.533
C8-C9	1.523
C8-C10	1.522

angle	value (degrees)
C1-C2-O3	120.1
C1-C2-C4	118.1
O3-C2-C4	121.8
C2-C4-C5	120.9
C4-C5-O6	122.1
C4-C5-C7	124.1
O6-C5-C7	113.8
C5-C7-C8	112.9
C7-C8-C9	111.1
C7-C8-C10	109.6
C9-C8-C10	110.9

### CC(=O)/C=C(\O)CC(F)F

bond	length (Å)
C1-C2	1.501
C2=O3	1.237
C2-C4	1.449
C4=C5	1.357
C5-O6	1.328
C5-C7	1.493
C7-C8	1.510
C8-F9	1.359
C8-F10	1.358

angle	value (degrees)
C1-C2-O3	120.4
C1-C2-C4	118.1
O3-C2-C4	121.5
C2-C4-C5	120.4
C4-C5-O6	122.9
C4-C5-C7	124.0
O6-C5-C7	113.0
C5-C7-C8	111.3
C7-C8-F9	109.8
C7-C8-F10	109.2
F9-C8-F10	107.1